Isomers of C4H5FS, calculated (isolated molecules, 298.15 K, machine-learned potential, ±1.2 kJ/mol)

isomer	ΔH relative to the lowest isomer listed (kJ/mol)
C#CCSCF	0.0
F[C@H]1[C@H]2[C@@H](S)[C@@H]12	32.1